A distorted molecule, calculated forces (eV/Å, ±0.009) and positions (Å). Atoms in the order of the SMILES, hydrogens last

C=C(/C=C/O)C(=O)O:

Energy above the relaxed shape: 4.04 eV

C1: force (3.59, -4.19, 1.41); at (0.06, 1.90, 0.33)
C2: force (-6.40, 7.59, -2.75); at (0.30, 0.44, 0.23)
C3: force (0.96, 13.74, 1.44); at (-0.72, -0.29, -0.63)
C4: force (-4.02, -10.06, -4.46); at (-0.77, -1.49, -0.71)
O5: force (6.43, -6.23, 6.01); at (-1.81, -1.99, -1.63)
C6: force (2.85, -7.23, -0.56); at (1.27, -0.10, 0.99)
O7: force (1.06, 4.40, 2.20); at (1.36, -1.40, 0.85)
O8: force (1.56, -1.89, 2.12); at (2.14, 0.72, 1.56)
H9: force (-0.36, 0.80, -0.03); at (-0.68, 2.29, -0.32)
H10: force (-2.12, -0.55, -1.64); at (0.84, 2.44, 1.01)
H11: force (2.30, -3.43, 1.54); at (-1.50, 0.62, -1.18)
H12: force (-0.69, 0.54, -0.30); at (-0.14, -2.28, -0.30)
H13: force (-3.99, 5.22, -3.69); at (-2.35, -1.55, -2.13)
H14: force (-1.17, 1.28, -1.28); at (2.75, 0.12, 2.12)